Computed proton affinities (gas phase, 298.15 K, ±2 kJ/mol)

COC(C)=NCC=O:

| ion formed | atom | proton affinity (kJ/mol) |
| --- | --- | --- |
| COC(C)=[NH+]CC=O | N | 959.4 |

CC(C)(C)C1OCOO1:

| ion formed | atom | proton affinity (kJ/mol) |
| --- | --- | --- |
| CC(C)(C)C1OOC[OH+]1 | O | 774.2 |
| CC(C)(C)C1OC[OH+]O1 | O | 745.3 |

c1cnc2c(c1)CCN2:

| ion formed | atom | proton affinity (kJ/mol) |
| --- | --- | --- |
| c1c[nH+]c2c(c1)CCN2 | N | 966.8 |
| c1cnc2c(c1)CC[NH2+]2 | N | 905.8 |

Oc1cnc(O)nn1:

| ion formed | atom | proton affinity (kJ/mol) |
| --- | --- | --- |
| Oc1cnc(O)[nH+]n1 | N | 885.6 |
| Oc1ncc(O)[nH+]n1 | N | 852.4 |
| Oc1c[nH+]c(O)nn1 | N | 836.4 |
| Oc1cnc([OH2+])nn1 | O | 700.8 |